Calculated bond lengths and angles (isolated molecules, atoms numbered as in the SMILES, hydrogens last)

CC(=O)[C@@H]1C[C@@H]2CCC[C@@H]21

bond    length (Å)
C1-C2   1.508
C2=O3   1.213
C2-C4   1.505
C4-C5   1.537
C5-C6   1.548
C6-C7   1.524
C7-C8   1.531
C8-C9   1.533
C9-C10  1.533
C10-C4  1.567
C10-C6  1.563

angle      value (degrees)
C1-C2-O3   121.7
C1-C2-C4   115.8
O3-C2-C4   122.5
C2-C4-C5   118.3
C2-C4-C10  115.0
C5-C4-C10  90.0
C4-C5-C6   90.5
C5-C6-C7   115.2
C5-C6-C10  89.8
C7-C6-C10  106.4
C6-C7-C8   103.8
C7-C8-C9   103.4
C8-C9-C10  105.4
C9-C10-C4  117.1

CC(=O)[C@@H]1C[C@@H]2CCC[C@H]21

bond    length (Å)
C1-C2   1.508
C2=O3   1.212
C2-C4   1.502
C4-C5   1.557
C5-C6   1.549
C6-C7   1.515
C7-C8   1.574
C8-C9   1.576
C9-C10  1.513
C10-C4  1.564
C10-C6  1.509

angle      value (degrees)
C1-C2-O3   122.0
C1-C2-C4   115.9
O3-C2-C4   122.1
C2-C4-C5   119.7
C2-C4-C10  115.3
C5-C4-C10  85.8
C4-C5-C6   86.0
C5-C6-C7   138.7
C5-C6-C10  88.0
C7-C6-C10  102.6
C6-C7-C8   100.1
C7-C8-C9   108.5
C8-C9-C10  99.7
C9-C10-C4  139.3

CC(=O)[C@@H]1C[C@H]2CCC[C@@H]21

bond    length (Å)
C1-C2   1.509
C2=O3   1.213
C2-C4   1.506
C4-C5   1.560
C5-C6   1.550
C6-C7   1.514
C7-C8   1.575
C8-C9   1.576
C9-C10  1.515
C10-C4  1.570
C10-C6  1.509

angle      value (degrees)
C1-C2-O3   121.7
C1-C2-C4   115.4
O3-C2-C4   122.9
C2-C4-C5   115.1
C2-C4-C10  112.2
C5-C4-C10  85.9
C4-C5-C6   86.5
C5-C6-C7   139.3
C5-C6-C10  88.3
C7-C6-C10  102.5
C6-C7-C8   99.8
C7-C8-C9   108.5
C8-C9-C10  99.5
C9-C10-C4  139.2

CC(=O)[C@@H]1C[C@H]2CCC[C@H]21

bond    length (Å)
C1-C2   1.509
C2=O3   1.212
C2-C4   1.505
C4-C5   1.538
C5-C6   1.546
C6-C7   1.527
C7-C8   1.532
C8-C9   1.531
C9-C10  1.525
C10-C4  1.563
C10-C6  1.564

angle      value (degrees)
C1-C2-O3   121.8
C1-C2-C4   115.4
O3-C2-C4   122.8
C2-C4-C5   116.6
C2-C4-C10  111.8
C5-C4-C10  90.3
C4-C5-C6   90.7
C5-C6-C7   115.2
C5-C6-C10  89.9
C7-C6-C10  105.4
C6-C7-C8   104.5
C7-C8-C9   103.1
C8-C9-C10  103.9
C9-C10-C4  114.8